## Geometry (calculated, isolated molecules, Å, at the energy minimum)

20
C5H10F2OS2
H -0.87 -1.38 -0.57
H 2.63 -1.15 0.98
H -2.07 -0.47 1.21
C -0.76 -1.71 0.47
C 1.63 -0.87 0.68
H 1.00 -2.85 0.05
F -0.78 3.01 -2.37
H -0.09 3.16 0.03
S 1.69 -0.20 -1.02
O -1.15 -0.68 1.37
C -0.92 1.97 -1.52
H -0.35 1.45 0.46
H 1.28 -0.07 1.33
S 1.71 1.81 -0.71
C -0.03 2.13 -0.32
H -1.39 -2.60 0.61
F -2.23 1.97 -1.10
C 0.68 -2.07 0.75
H 0.75 -2.49 1.76
H -0.75 1.04 -2.07
SMILES: OCCCSSCC(F)F

39
C13H21F3N2
H -0.77 -0.39 2.84
H 1.30 -3.09 -2.45
F -1.44 2.36 -1.81
C -0.94 0.41 2.11
C -0.65 1.76 2.77
C -0.74 -2.08 0.03
C 1.04 -0.59 -1.07
H -0.88 -4.00 -0.98
H 2.99 -0.47 -0.19
H -1.64 3.23 1.53
H 1.26 2.64 0.74
H 2.99 -0.48 -1.96
F -1.94 0.31 -1.40
H -1.08 -2.48 0.98
C -1.51 1.45 -0.82
H 1.12 -1.57 0.87
H -1.61 -1.65 -0.46
C 0.04 0.27 0.96
H -0.36 -2.95 -2.98
C 0.19 2.68 0.51
H 0.32 1.69 3.26
H 0.05 3.50 -0.20
C -0.62 2.94 1.79
C 0.36 -1.05 0.27
N 0.86 0.87 -1.10
H 1.01 0.57 1.38
C -0.15 -3.20 -0.83
H -0.50 -0.82 -2.36
C 2.53 -0.90 -1.07
C 0.34 -2.65 -2.19
H -1.97 0.33 1.78
F -2.50 1.84 -0.01
H 0.69 -3.64 -0.29
N 0.44 -1.19 -2.26
C -0.13 1.32 -0.14
H -0.19 3.81 2.29
H 0.76 1.23 -2.04
H -1.38 1.97 3.56
H 2.71 -1.98 -1.06
SMILES: C[C@@]12NCCC[C@@H]1[C@@H]1CCCC[C@@]1(C(F)(F)F)N2

39
C13H21F3N2
H 1.31 1.06 2.01
C -1.54 1.97 1.42
C 3.11 0.16 -0.83
C 0.80 -1.02 -0.76
C -2.85 -0.81 -0.74
H -0.93 0.46 2.85
H 3.82 -0.66 -0.94
H -1.58 1.30 -1.83
C 1.25 -2.47 -0.73
H 3.55 1.02 -1.33
C -1.45 -0.25 -0.53
F 2.46 -2.63 -0.17
H -2.16 2.56 2.10
H 3.22 -0.37 1.27
C 0.62 -0.51 0.71
C 1.43 0.76 0.96
H -2.02 3.06 -0.37
C 2.90 0.47 0.67
H 1.25 0.76 -1.74
C -2.10 2.05 0.01
F 1.32 -3.00 -1.97
H -0.88 -1.89 -1.58
H 1.98 -0.63 -2.51
H 1.01 -1.26 1.40
C 1.80 -0.16 -1.55
H -2.88 -1.87 -0.50
H 3.51 1.32 0.96
C -0.91 -0.46 0.89
F 0.40 -3.25 -0.04
H 1.07 1.58 0.34
H -3.58 -0.30 -0.11
N -0.52 -0.96 -1.41
H -1.22 -1.46 1.18
H -2.51 0.20 2.14
N -1.33 1.17 -0.86
H -3.17 1.80 0.03
C -1.49 0.53 1.91
H -3.15 -0.68 -1.78
H -0.55 2.42 1.43
SMILES: C[C@@]12NCCC[C@@H]1[C@@H]1CCCC[C@]1(C(F)(F)F)N2

27
C12H12FNO
H -3.49 0.06 -0.75
C -2.35 0.25 0.90
H 1.06 -1.33 -3.86
C 1.33 -0.51 1.68
N -2.61 -0.22 -0.35
C -0.68 0.21 2.71
C 0.56 1.15 -0.94
H 0.62 -1.20 3.63
H 1.26 0.43 3.67
O -3.20 0.81 1.57
F 1.29 1.17 -4.47
H 0.41 1.85 -0.13
C 0.92 -0.65 -3.03
C 0.15 -0.72 0.70
H 0.54 -2.17 -1.57
C 0.85 1.63 -2.21
H -1.86 -0.43 -0.98
C 0.70 -0.27 3.06
C -0.99 -0.03 1.43
H 2.04 -1.33 1.65
H -0.08 -1.79 0.63
C 0.63 -1.11 -1.75
C 1.02 0.71 -3.24
H 0.93 2.68 -2.42
H -1.37 0.64 3.41
C 0.45 -0.22 -0.69
H 1.87 0.39 1.37
SMILES: NC(=O)C1=CCC[C@@H]1c1ccc(F)cc1